## Bonds broken and formed (calculated, gas phase, 298.15 K, bond dissociation enthalpies in kcal/mol, from a machine-learned potential, ±0.6 kcal/mol)

COC(=O)CNC(=O)CC(F)(F)F + Cl → CCl + O=C(O)CNC(=O)CC(F)(F)F: ΔH -2.1 kcal/mol
  broken: C-O in COC(=O)CNC(=O)CC(F)(F)F 90.3, Cl-H in Cl 103.0
  formed: C-Cl in CCl 83.6, O-H in O=C(O)CNC(=O)CC(F)(F)F 111.8